# Isomers (calculated, gas phase, 298.15 K)

## C8H13F2NO (±0.9 kJ/mol)

isomer	ΔH relative to the lowest isomer listed (kJ/mol)
FC(F)[C@]12CCC[C@@H]1COCN2	34
FC(F)[C@]12CCC[C@H]1COCN2	0

## C11H18OS (±2 kJ/mol)

isomer	ΔH relative to the lowest isomer listed (kJ/mol)
C=C[C@H](S/C=C/CCO)C1CCC1	105
C=C[C@H](CC(C)=O)S/C=C/C(C)C	0

## C15H15NO (±3 kJ/mol)

isomer	ΔH relative to the lowest isomer listed (kJ/mol)
C(=C/c1ccncc1)/OCCc1ccccc1	58
c1ccc(C[C@H]2N[C@@H]2Oc2ccccc2)cc1	94
C=C[C@H](C=O)C[C@@H](C=C)c1ccc(C#N)cc1	127
COc1ccc(-c2ncccc2C2CC2)cc1	93
Cc1ccc(/C=C(\O)Cc2ccncc2)cc1	0
N#Cc1ccc(/C=C/C=C/C=C/CCO)cc1	114

## C11H12O2 (±1 kJ/mol)

isomer	ΔH relative to the lowest isomer listed (kJ/mol)
O=C(O)C[C@H]1C[C@H]1c1ccccc1	0
O=C(O)C[C@H]1C[C@@H]1c1ccccc1	1

## C5H12BNO3S (±2 kJ/mol)

isomer	ΔH relative to the lowest isomer listed (kJ/mol)
CN(/C=C/[S@](C)=O)CB(O)O	184
OB(O)CCO[C@H]1CNCS1	72
CSCN(C)C(=O)CB(O)O	0
CN(C)CSC(=O)CB(O)O	41

## C10H9F3N2 (±3 kJ/mol)

isomer	ΔH relative to the lowest isomer listed (kJ/mol)
C#Cc1cc(C)c(C(F)(F)F)cc1NN	295
CCc1nc2ccc(C(F)(F)F)cc2[nH]1	0
NCc1ccc2c(C(F)(F)F)c[nH]c2c1	47
N#C[C@](N)(CC(F)(F)F)c1ccccc1	89
CCc1ccc2nc(C(F)(F)F)[nH]c2c1	31